Calculated geometry of N#Cc1ccc(C[C@H](CC=O)OC(F)(F)F)cc1, C12H10F3NO2 (gas phase, Å, at the energy minimum)

Rotational constants (GHz): 0.620, 0.257, 0.206

28
N#Cc1ccc(C[C@H](CC=O)OC(F)(F)F)cc1
H -1.1822 1.5852 0.9123
H -3.1737 3.2367 -1.7549
H 1.6772 -2.8878 2.1807
C -1.0851 0.5392 0.6243
F 0.7366 -1.2116 -2.0349
H -1.9169 -0.0157 1.0615
C 0.2280 -0.0073 1.1066
N 5.0087 -1.9716 2.6084
C 1.3586 0.8107 1.1159
H -2.6246 0.8872 -2.4569
C -2.2993 2.6729 -1.3888
F -0.8473 -0.6910 -3.3822
H 3.4670 0.9450 1.5112
C 3.9789 -1.5505 2.2868
C 2.5926 0.3111 1.5029
C -2.4362 1.1759 -1.4202
O -1.3177 -0.9462 -1.2201
H 1.2694 1.8468 0.8155
C 0.3527 -1.3402 1.4943
C 1.5812 -1.8537 1.8839
F -0.8202 -2.6398 -2.4559
H -0.3123 0.8692 -1.3523
C -0.5726 -1.3597 -2.2507
C 2.7047 -1.0265 1.8872
H -0.5171 -1.9825 1.4825
O -1.3105 3.2533 -1.0092
H -3.3302 0.8916 -0.8582
C -1.2097 0.4593 -0.8896